# Bond strengths (calculated, gas phase, 298.15 K, ±0.5 kcal/mol)

## CC(=O)OC(C)C(C)(C)C

bond	radicals formed	bond dissociation enthalpy (kcal/mol)
C-C	C[CH]OC(C)=O + tert-butyl radical, C[C](C)C	85.4
C-C	C[C](C)C(C)OC(C)=O + methyl radical, [CH3]	87.5
C-C	CC(=O)O[CH]C(C)(C)C + methyl radical, [CH3]	89.1
C-O	CC([O])=O + C[CH]C(C)(C)C	90.5
C-C	methyl radical, [CH3] + CC(O[C]=O)C(C)(C)C	93.5
C-H	[CH2]C(=O)OC(C)C(C)(C)C + hydrogen atom, [H]	98.5
C-H	C[C](OC(C)=O)C(C)(C)C + hydrogen atom, [H]	99.5
C-O	acetyl radical, C[C]=O + CC([O])C(C)(C)C	100.6
C-H	[CH2]C(C)(C)C(C)OC(C)=O + hydrogen atom, [H]	102.1
C-H	[CH2]C(OC(C)=O)C(C)(C)C + hydrogen atom, [H]	102.5

## O=CC1(C(F)F)COC1F

bond	radicals formed	bond dissociation enthalpy (kcal/mol)
C-C	formyl radical, [CH]=O + FC(F)[C]1COC1F	85.1
C-C	O=C[C]1COC1F + F[CH]F	87.5
C-H	O=[C]C1(C(F)F)COC1F + hydrogen atom, [H]	91.2
C-H	O=CC1(C(F)F)[CH]OC1F + hydrogen atom, [H]	97.8
C-H	O=CC1(C(F)F)CO[C]1F + hydrogen atom, [H]	99.5
C-H	O=CC1([C](F)F)COC1F + hydrogen atom, [H]	101.9
C-F	O=CC1(C(F)F)[CH]OC1 + fluorine atom, [F]	116.0
C-F	O=CC1([CH]F)COC1F + fluorine atom, [F]	119.6

## COC(=O)C=CC(=O)O

bond	radicals formed	bond dissociation enthalpy (kcal/mol)
C-O	methyl radical, [CH3] + [O]C(=O)C=CC(=O)O	89.3
C-O	methoxy radical, C[O] + O=[C]C=CC(=O)O	89.9
C-O	COC(=O)C=C[C]=O + hydroxyl radical, [OH]	99.0
C-H	[CH2]OC(=O)C=CC(=O)O + hydrogen atom, [H]	99.3
C-C	[CH]=CC(=O)OC + O=[C]O	104.3
C-C	CO[C]=O + [CH]=CC(=O)O	105.1
O-H	COC(=O)C=CC([O])=O + hydrogen atom, [H]	110.4
C-H	COC(=O)[C]=CC(=O)O + hydrogen atom, [H]	112.9
C-H	COC(=O)C=[C]C(=O)O + hydrogen atom, [H]	113.1

## C=CCCC(O)(OC)c1ccc(OC)cc1

bond	radicals formed	bond dissociation enthalpy (kcal/mol)
C-O	C=CCCC(O)(OC)c1ccc([O])cc1 + methyl radical, [CH3]	64.2
C-C	allyl radical, [CH2]C=C + [CH2]C(O)(OC)c1ccc(OC)cc1	76.9
C-O	C=CCC[C](O)c1ccc(OC)cc1 + methoxy radical, C[O]	80.6
C-C	[CH2]CC=C + CO[C](O)c1ccc(OC)cc1	81.8
C-O	C=CCCC([O])(O)c1ccc(OC)cc1 + methyl radical, [CH3]	84.4
C-H	C=C[CH]CC(O)(OC)c1ccc(OC)cc1 + hydrogen atom, [H]	85.6
C-O	C=CCC[C](OC)c1ccc(OC)cc1 + hydroxyl radical, [OH]	91.8
C-H	[CH2]OC(O)(CCC=C)c1ccc(OC)cc1 + hydrogen atom, [H]	97.1
C-H	[CH2]Oc1ccc(C(O)(CCC=C)OC)cc1 + hydrogen atom, [H]	97.4
C-C	vinyl radical, [CH]=C + [CH2]CC(O)(OC)c1ccc(OC)cc1	100.2
C-H	C=CC[CH]C(O)(OC)c1ccc(OC)cc1 + hydrogen atom, [H]	100.7
C-O	C=CCCC(O)(OC)c1cc[c]cc1 + methoxy radical, C[O]	101.8
C-C	C=CCC[C](O)OC + COc1cc[c]cc1	102.3
O-H	C=CCCC([O])(OC)c1ccc(OC)cc1 + hydrogen atom, [H]	107.2
C-H	C=[C]CCC(O)(OC)c1ccc(OC)cc1 + hydrogen atom, [H]	107.7
C-H	[CH]=CCCC(O)(OC)c1ccc(OC)cc1 + hydrogen atom, [H]	111.6
C-H	C=CCCC(O)(OC)c1c[c]c(OC)cc1 + hydrogen atom, [H]	113.0
C-H	C=CCCC(O)(OC)c1[c]cc(OC)cc1 + hydrogen atom, [H]	113.6